## Calculated bonds broken and formed (gas phase, 298.15 K, bond dissociation enthalpies in kcal/mol, ±0.5 kcal/mol)

N#Cc1cocc1O + ClCl → N#Cc1coc(Cl)c1O + Cl
Broken: C-H in N#Cc1cocc1O 122.7, Cl-Cl in ClCl 57.8
Formed: C-Cl in N#Cc1coc(Cl)c1O 102.5, H-Cl in Cl 103.0
ΔH = 180.5 - 205.5 = -25.0 kcal/mol

COC(O)CC#N + ClCl → N#CCCl + COC(O)Cl
Broken: C-C in COC(O)CC#N 82.3, Cl-Cl in ClCl 57.8
Formed: C-Cl in N#CCCl 71.1, C-Cl in COC(O)Cl 85.3
ΔH = 140.1 - 156.4 = -16.3 kcal/mol

N#CCC=CC(N)=O + [H][H] → CC#N + C=CC(N)=O
Broken: C-C in N#CCC=CC(N)=O 94.6, H-H in [H][H] 104.1
Formed: C-H in CC#N 96.3, C-H in C=CC(N)=O 110.9
ΔH = 198.7 - 207.2 = -8.5 kcal/mol

COCCCCBr + O → OCBr + CCCOC
Broken: C-C in COCCCCBr 90.5, O-H in O 118.6
Formed: C-O in OCBr 95.0, C-H in CCCOC 101.6
ΔH = 209.1 - 196.6 = 12.5 kcal/mol